Electron affinities of radicals, computed (gas phase, 298.15 K, machine-learned potential, ±0.5 kcal/mol)

radical: anion; electron affinity (kcal/mol)
CC[C](Cl)S(C)(=O)=O: CC[C-](Cl)S(C)(=O)=O; 50.1
[CH2]S(=O)(=O)C(Cl)CC: [CH2-]S(=O)(=O)C(Cl)CC; 59.0